## Calculated tautomers (isolated molecules, 298.15 K, from a machine-learned potential, ±0.4 kcal/mol)

tautomer A,tautomer B,ΔH (A to B) (kcal/mol),ΔG (A to B) (kcal/mol)
CC=CC(O)=CC#N,C=CCC(=O)CC#N,0.1,-0.3
C=CCC(O)=CC#N,C=CCC(=O)CC#N,-3.0,-3.4
C=CC=C(O)CC#N,C=CCC(=O)CC#N,-5.1,-5.3
CC=CC(=O)CC#N,C=CCC(=O)CC#N,3.9,3.9